# Conformers (calculated, gas phase, atoms numbered as in the SMILES, hydrogens last, from a machine-learned potential, ±0.1 kcal/mol)

## CC[C@@H]1CCCC[C@@H]2O[C@H](NC)C[C@@]12N

conformer,shape,relative energy (kcal/mol)
1,C1-C2-C3-C4 -61°; O9-C10-N11-C12 60°; C13-C14-N15-H38 65°,0.00
2,C1-C2-C3-C4 -66°; O9-C10-N11-C12 60°; C13-C14-N15-H38 -58°,1.36
3,C1-C2-C3-C4 -61°; O9-C10-N11-C12 161°; C13-C14-N15-H38 -166°; hydrogen bond N15-H···N11 2.26 Å,1.50
4,C1-C2-C3-C4 -64°; O9-C10-N11-C12 65°; C13-C14-N15-H38 69°; hydrogen bond N15-H···N11 2.28 Å,1.88
5,C1-C2-C3-C4 -64°; O9-C10-N11-C12 -54°; C13-C14-N15-H38 55°,1.89

## CC[C@@H]1CCCC[C@@H]2O[C@H](NC)C[C@]12N

conformer,shape,relative energy (kcal/mol)
1,C1-C2-C3-C4 -78°; O9-C10-N11-C12 61°; C13-C14-N15-H38 56°,0.00
2,C1-C2-C3-C4 -77°; O9-C10-N11-C12 59°; C13-C14-N15-H38 64°,1.86
3,C1-C2-C3-C4 -55°; O9-C10-N11-C12 64°; C13-C14-N15-H38 173°,2.36
4,C1-C2-C3-C4 -173°; O9-C10-N11-C12 61°; C13-C14-N15-H38 62°,2.82
5,C1-C2-C3-C4 -75°; O9-C10-N11-C12 63°; C13-C14-N15-H38 176°,2.84

## C=C(CO/C=C/CCl)c1ccc(Cl)cc1

conformer,shape,relative energy (kcal/mol)
1,C1-C2-C3-O4 -143°; C2-C3-O4-C5 66°; C3-O4-C5-C6 5°; C5-C6-C7-Cl8 111°; C1-C2-C9-C10 39°,0.00
2,C1-C2-C3-O4 -127°; C2-C3-O4-C5 -176°; C3-O4-C5-C6 -2°; C5-C6-C7-Cl8 -112°; C1-C2-C9-C10 -151°,0.05
3,C1-C2-C3-O4 -142°; C2-C3-O4-C5 71°; C3-O4-C5-C6 0°; C5-C6-C7-Cl8 -113°; C1-C2-C9-C10 33°,0.20
4,C1-C2-C3-O4 -103°; C2-C3-O4-C5 -178°; C3-O4-C5-C6 -2°; C5-C6-C7-Cl8 -114°; C1-C2-C9-C10 -27°,0.22
5,C1-C2-C3-O4 2°; C2-C3-O4-C5 -179°; C3-O4-C5-C6 2°; C5-C6-C7-Cl8 115°; C1-C2-C9-C10 41°,0.40

## C=C(CO/C=C\CCl)c1ccc(Cl)cc1

conformer,shape,relative energy (kcal/mol)
1,C1-C2-C3-O4 134°; C2-C3-O4-C5 -64°; C3-O4-C5-C6 145°; C5-C6-C7-Cl8 -118°; C1-C2-C9-C10 152°,0.00
2,C1-C2-C3-O4 131°; C2-C3-O4-C5 167°; C3-O4-C5-C6 -142°; C5-C6-C7-Cl8 111°; C1-C2-C9-C10 -26°,0.87
3,C1-C2-C3-O4 130°; C2-C3-O4-C5 166°; C3-O4-C5-C6 -143°; C5-C6-C7-Cl8 111°; C1-C2-C9-C10 -24°,0.87
4,C1-C2-C3-O4 2°; C2-C3-O4-C5 80°; C3-O4-C5-C6 -163°; C5-C6-C7-Cl8 105°; C1-C2-C9-C10 -140°,1.06
5,C1-C2-C3-O4 110°; C2-C3-O4-C5 86°; C3-O4-C5-C6 -153°; C5-C6-C7-Cl8 112°; C1-C2-C9-C10 126°,1.66